Distorted molecules, calculated positions (Å) and forces (kcal/mol/Å, ±0.2). Atoms in the order of the SMILES, hydrogens last

C=C[C@@H](O/C=C/C1CC1)C(F)(F)F

Energy above the relaxed shape: 23.9 kcal/mol

{"atoms": ["C", "C", "C", "O", "C", "C", "C", "C", "C", "C", "F", "F", "F", "H", "H", "H", "H", "H", "H", "H", "H", "H", "H", "H"],
 "positions": [[0.378, 1.991, 1.793], [0.167, 0.714, 2.098], [-1.017, -0.063, 1.602], [-0.674, -1.369, 1.203], [-0.081, -1.509, -0.02], [0.254, -0.552, -0.887], [0.877, -0.86, -2.188], [0.575, 0.019, -3.373], [1.932, 0.069, -2.731], [-2.052, -0.25, 2.704], [-1.543, -0.875, 3.765], [-3.096, -0.955, 2.276], [-2.506, 0.94, 3.108], [1.225, 2.529, 2.188], [-0.299, 2.533, 1.145], [0.84, 0.169, 2.746], [-1.525, 0.471, 0.793], [0.093, -2.556, -0.224], [0.1, 0.494, -0.656], [1.014, -1.913, -2.397], [0.488, -0.45, -4.341], [-0.09, 0.854, -3.21], [3.014, -0.497, -3.422], [2.175, 0.935, -2.134]],
 "forces": [[-0.4, -0.3, -0.1], [-0.2, 0.3, 0.0], [-0.1, 0.6, -0.7], [0.5, -0.4, -1.1], [-0.2, -0.9, 0.7], [0.6, 1.2, 0.6], [3.5, -3.2, -0.8], [4.3, -1.2, -3.1], [69.8, -41.8, -48.4], [-0.1, 0.3, 0.2], [0.2, -0.2, 0.3], [-0.1, 0.0, -0.2], [-0.1, 0.1, 0.0], [0.2, 0.1, 0.1], [0.2, -0.1, 0.1], [0.1, -0.1, 0.0], [0.1, -0.1, 0.4], [0.0, 0.3, 0.0], [-0.1, -0.2, 0.0], [-0.7, 0.5, 0.0], [-0.8, -0.2, 0.4], [0.3, 1.3, -0.1], [-83.0, 45.0, 54.0], [5.8, -1.0, -2.3]]}

O=N[C@@H](Cc1cccs1)[C@@H]1CO1

Energy above the relaxed shape: 8.4 kcal/mol

{"atoms": ["O", "N", "C", "C", "C", "C", "C", "C", "S", "C", "C", "O", "H", "H", "H", "H", "H", "H", "H", "H", "H"],
 "positions": [[2.685, -0.188, -2.88], [2.548, 0.294, -1.841], [1.175, 0.217, -1.25], [1.267, -0.906, -0.12], [-0.081, -1.06, 0.551], [-0.445, -0.617, 1.756], [-1.817, -0.905, 2.113], [-2.444, -1.601, 1.091], [-1.373, -1.877, -0.21], [0.826, 1.527, -0.665], [-0.545, 1.967, -0.625], [0.315, 2.527, -1.616], [0.499, -0.091, -2.043], [2.016, -0.571, 0.607], [1.611, -1.814, -0.618], [0.26, -0.069, 2.42], [-2.251, -0.652, 3.018], [-3.429, -1.997, 1.023], [1.533, 1.967, 0.043], [-0.862, 2.712, 0.128], [-1.358, 1.335, -0.937]],
 "forces": [[2.9, -43.2, -87.7], [2.8, 48.5, 95.7], [6.5, -30.9, 10.2], [-11.8, 26.4, -18.9], [26.5, -15.0, -29.5], [-8.1, 25.0, 54.9], [25.3, -19.6, -58.3], [21.6, 13.8, 16.6], [-4.6, -4.8, -11.2], [7.3, 23.7, -6.6], [-18.8, 30.3, 19.7], [4.1, -19.5, 6.5], [-6.8, 0.5, -0.4], [-3.6, -5.2, -1.8], [-1.7, -0.9, 5.5], [-15.8, -11.3, -12.7], [-18.3, 10.2, 34.2], [-11.3, -1.8, 3.2], [-3.3, -6.6, -3.9], [7.0, -12.9, -6.4], [0.2, -6.8, -9.0]]}